Vibrations, computed (isolated molecules, harmonic)

N[C@@](O)(Cl)CC1CC1, C5H10ClNO

Frequencies (harmonic, cm-1): 76, 121, 156, 236, 276, 326, 343, 360, 374, 406, 477, 573, 589, 790, 819, 840, 843, 882, 922, 960, 1023, 1054, 1079, 1087, 1149, 1165, 1186, 1210, 1228, 1270, 1318, 1389, 1420, 1460, 1473, 1479, 1519, 1658, 3044, 3098, 3140, 3150, 3186, 3229, 3244, 3534, 3629, 3805
Zero-point energy: 95.2 kcal/mol
Entropy at 298.15 K (vibrations below 60 cm^-1 counted as 60): 384.4 J/(mol K)
Rotational constants (GHz): 2.776, 1.099, 0.995

C/C=C/CP(C)(C)=O, C6H13OP

Frequencies (harmonic, cm-1): 50, 62, 121, 165, 192, 202, 209, 229, 269, 279, 301, 349, 413, 510, 669, 732, 744, 780, 796, 862, 898, 913, 942, 953, 998, 1069, 1082, 1099, 1194, 1236, 1253, 1323, 1330, 1335, 1344, 1420, 1444, 1456, 1460, 1466, 1476, 1490, 1502, 1724, 3029, 3033, 3043, 3045, 3086, 3093, 3119, 3135, 3135, 3139, 3142, 3147, 3159
Zero-point energy: 112.4 kcal/mol
Entropy at 298.15 K (vibrations below 60 cm^-1 counted as 60): 428.6 J/(mol K)
Rotational constants (GHz): 3.353, 0.836, 0.830

COc1ccc(/C=C/[C@@H](O)N(C)C)cc1, C12H17NO2

Frequencies (harmonic, cm-1): 16, 42, 63, 71, 102, 112, 188, 211, 242, 252, 263, 268, 292, 318, 333, 381, 392, 398, 422, 459, 486, 512, 550, 580, 625, 652, 730, 769, 815, 830, 848, 863, 888, 947, 976, 994, 1029, 1040, 1068, 1078, 1082, 1104, 1126, 1130, 1183, 1194, 1196, 1210, 1214, 1238, 1267, 1285, 1304, 1316, 1332, 1342, 1358, 1395, 1436, 1439, 1457, 1469, 1480, 1491, 1507, 1508, 1511, 1518, 1526, 1554, 1624, 1660, 1706, 2964, 2974, 3006, 3022, 3075, 3085, 3090, 3120, 3127, 3138, 3159, 3170, 3173, 3189, 3207, 3220, 3808
Zero-point energy: 171.3 kcal/mol
Entropy at 298.15 K (vibrations below 60 cm^-1 counted as 60): 520.5 J/(mol K)
Rotational constants (GHz): 1.717, 0.207, 0.203

COc1ccc(/C=C\[C@@H](O)N(C)C)cc1, C12H17NO2

Frequencies (harmonic, cm-1): 34, 57, 70, 77, 102, 140, 168, 223, 233, 236, 238, 256, 273, 273, 329, 349, 404, 409, 430, 489, 506, 517, 571, 612, 638, 690, 721, 740, 782, 828, 843, 868, 877, 954, 998, 1007, 1017, 1031, 1042, 1070, 1081, 1090, 1122, 1135, 1183, 1186, 1200, 1203, 1212, 1221, 1255, 1269, 1293, 1336, 1342, 1347, 1358, 1416, 1440, 1444, 1457, 1475, 1480, 1490, 1504, 1507, 1513, 1518, 1528, 1555, 1617, 1659, 1688, 2998, 3001, 3022, 3026, 3079, 3089, 3090, 3115, 3130, 3143, 3158, 3170, 3173, 3178, 3203, 3219, 3837
Zero-point energy: 171.3 kcal/mol
Entropy at 298.15 K (vibrations below 60 cm^-1 counted as 60): 519.5 J/(mol K)
Rotational constants (GHz): 1.343, 0.269, 0.243